Reaction thermochemistry (calculated, gas phase, 298.15 K, ±4 kJ/mol):

reaction	type	ΔH (kJ/mol)
O=C(NC[N+](=O)[O-])c1cccc(F)c1 + C (methane) = Cc1cccc(F)c1 + O=CNC[N+](=O)[O-]	exchange of groups with methane	35.5
O=C(NC[N+](=O)[O-])c1cccc(S)c1 + 3 [H][H] (hydrogen) = NCNC(=O)c1cccc(S)c1 + 2 O (water)	reduction of the nitro group with hydrogen	-446.0
O=C(NC[N+](=O)[O-])c1cccc([N+](=O)[O-])c1 + O (water) = NC[N+](=O)[O-] + O=C(O)c1cccc([N+](=O)[O-])c1	hydrolysis of the C(=O)-N bond	13.1
O=C(NCc1ccccc1)c1cccc(Br)c1 + ClCl (chlorine) = O=C(NCc1ccccc1Cl)c1cccc(Br)c1 + Cl (hydrogen chloride)	chlorination of the aromatic ring	-128.9
O=C(NCc1ccccc1)c1cccc(F)c1 + ClCl (chlorine) = O=C(NCc1ccccc1)c1cccc(F)c1Cl + Cl (hydrogen chloride)	chlorination of the aromatic ring	-101.9
O=C(NCc1ccccc1)c1cccc(O)c1 + ClCl (chlorine) = O=C(NCc1ccccc1)c1cc(O)ccc1Cl + Cl (hydrogen chloride)	chlorination of the aromatic ring	-111.1
O=C(O)CNC(=O)c1cccc(Br)c1 + C (methane) = CC(=O)O (acetic acid) + CNC(=O)c1cccc(Br)c1	exchange of groups with methane	14.5
O=C(O)CNC(=O)c1cccc(C(=O)O)c1 + C (methane) = Cc1cccc(C(=O)O)c1 + O=CNCC(=O)O	exchange of groups with methane	29.8